Geometry (computed, gas phase, Å, at the energy minimum):

C#C[C@@H](O)[C@@H](O)COC, C6H10O3

19
C6H10O3
H 3.00 -0.11 -1.06
H -0.39 2.23 1.34
O -0.59 1.47 1.89
C 0.49 -0.24 -0.30
H -2.41 1.12 0.98
O -0.68 1.80 -0.80
H -0.07 1.73 -1.54
H 2.32 -1.71 -1.46
C -1.78 -1.72 2.27
H -1.93 -2.66 2.74
H -1.55 -0.08 -0.92
H 1.17 0.24 0.42
C -0.84 0.48 -0.30
C -1.61 -0.64 1.76
C 2.31 -0.64 -1.72
H 0.36 -1.29 -0.03
C -1.43 0.65 1.10
O 1.00 -0.12 -1.62
H 2.63 -0.53 -2.75

Rotational constants (GHz): 2.398, 1.015, 0.821

C#C[C@@H](O)[C@@H](O)COC(C)=O, C7H10O4

21
C7H10O4
H 0.95 1.60 -3.30
H 2.37 0.56 -3.23
H -3.35 -3.22 -0.09
C -0.61 0.26 0.76
H 0.74 1.61 1.11
H -2.12 0.07 2.24
H 2.50 2.28 -2.75
C -1.42 -0.60 1.74
C 1.52 1.04 -1.34
C -2.79 -2.48 0.44
O 1.88 1.65 -0.36
H -1.30 0.70 0.03
C 1.86 1.40 -2.75
H 0.03 -1.56 -0.19
C -2.17 -1.65 1.05
O 0.74 -0.04 -1.29
O -0.03 1.26 1.58
O -0.55 -1.20 2.68
H 1.34 -0.65 0.61
C 0.43 -0.57 0.02
H -0.03 -0.47 3.04

Rotational constants (GHz): 2.091, 0.623, 0.520

C#C[C@@H](O)[C@@H](O)COc1ccccc1, C11H12O3

26
C11H12O3
O 3.00 1.25 0.56
C 2.35 0.07 0.97
C -3.74 1.09 -0.77
O 2.59 -0.69 -1.32
H 1.65 -0.51 -1.44
H -3.91 1.03 1.36
H 3.83 -1.23 0.15
H -1.53 0.61 1.76
O 0.32 0.39 -0.23
H 2.71 -0.17 1.97
H 2.98 1.25 -0.40
C -1.51 0.75 -1.64
H -3.23 1.09 -2.86
C 0.85 0.26 1.08
H 0.66 1.17 1.66
H 0.40 -0.60 1.58
C 2.76 -1.08 0.03
H -0.82 0.68 -2.47
C 2.06 -2.32 0.35
C -3.25 0.95 0.52
C -2.86 0.99 -1.85
H -4.79 1.27 -0.94
C -1.03 0.62 -0.34
H 0.93 -4.23 0.86
C -1.89 0.72 0.75
C 1.45 -3.33 0.63

Rotational constants (GHz): 1.289, 0.376, 0.360